Calculated positions (bohr) and forces (hartree/bohr, ±0.00018), distorted molecules. Atoms in the order of the SMILES, hydrogens last

CN(CCO)[N+](=O)[O-]:

Energy above the relaxed shape: 0.0431 hartree

{"atoms": ["C", "N", "C", "C", "O", "N", "O", "O", "H", "H", "H", "H", "H", "H", "H", "H"],
 "positions": [[-3.078, -0.803, -0.957], [-0.973, -1.166, 0.509], [1.437, -1.234, -0.419], [2.324, 1.201, -1.684], [1.957, 3.137, 0.162], [-1.182, -0.288, 2.968], [0.801, -0.372, 4.303], [-3.321, 0.343, 3.764], [-3.308, 1.345, -1.252], [-2.726, -1.624, -2.853], [-4.841, -1.566, -0.184], [2.97, -1.961, 0.976], [1.564, -2.826, -1.81], [1.327, 1.603, -3.237], [4.334, 1.106, -2.032], [2.564, 2.721, 1.636]],
 "forces": [[-0.0417, 0.0454, -0.0539], [-0.0061, -0.0088, 0.0809], [0.0883, -0.0493, -0.0366], [0.039, -0.0135, 0.0978], [-0.0545, 0.0471, -0.122], [0.0019, -0.0028, 0.0356], [-0.037, 0.0071, -0.0204], [0.0379, -0.0108, -0.0204], [-0.0061, -0.0298, 0.001], [-0.002, 0.0023, 0.013], [0.0098, 0.0014, 0.001], [-0.0363, 0.0208, -0.0146], [-0.007, 0.0127, 0.0032], [-0.0377, 0.0212, -0.0584], [0.0044, -0.0065, -0.0114], [0.047, -0.0365, 0.1052]]}

C#CC[C@@H](O)/C=C/C(=O)C(C)(C)C:

Energy above the relaxed shape: 0.0946 hartree

{"atoms": ["C", "C", "C", "C", "O", "C", "C", "C", "O", "C", "C", "C", "C", "H", "H", "H", "H", "H", "H", "H", "H", "H", "H", "H", "H", "H", "H", "H", "H"],
 "positions": [[9.464, 3.76, 4.357], [7.782, 3.703, 2.82], [5.699, 3.454, 1.027], [4.771, 0.705, 0.924], [3.981, -0.125, 3.33], [2.521, 0.31, -0.315], [0.324, -0.334, -0.293], [-1.685, -0.497, -2.262], [-1.268, 0.127, -4.433], [-4.27, -1.468, -1.432], [-3.973, -4.127, -0.325], [-5.333, 0.321, 0.583], [-6.045, -1.55, -3.695], [10.966, 3.868, 5.683], [6.306, 4.053, -0.85], [4.128, 4.658, 1.602], [6.342, -0.469, 0.247], [5.355, 0.17, 4.483], [3.017, 0.998, -2.841], [-0.088, -0.881, 1.629], [-5.823, -4.852, 0.215], [-2.772, -4.142, 1.347], [-3.162, -5.415, -1.716], [-7.189, -0.346, 1.179], [-5.546, 2.228, -0.167], [-4.129, 0.411, 2.252], [-6.269, 0.318, -4.527], [-5.32, -2.801, -5.156], [-7.894, -2.235, -3.095]],
 "forces": [[-0.0004, 0.0, -0.0005], [-0.0006, -0.0022, 0.0001], [-0.0037, 0.002, -0.0045], [0.0349, -0.0035, 0.0607], [0.0233, -0.0015, 0.0381], [0.1274, 0.0855, -0.2219], [-0.1487, -0.0572, 0.0635], [0.0049, 0.0047, -0.013], [0.0011, -0.0012, 0.0061], [0.0008, -0.0001, 0.0023], [0.0009, -0.0005, -0.0004], [0.0004, 0.0, 0.0004], [0.0004, 0.0005, 0.0002], [-0.0001, 0.0001, 0.0], [-0.0007, -0.0006, 0.0], [0.0003, 0.0001, 0.0], [-0.0051, -0.0002, -0.0046], [-0.0009, -0.0018, 0.0058], [-0.0099, -0.016, 0.0627], [-0.024, -0.0084, 0.0059], [-0.0003, 0.0001, 0.0], [-0.0001, 0.0002, -0.0002], [-0.0004, 0.0003, 0.0003], [0.0, -0.0001, -0.0003], [-0.0001, 0.0, 0.0], [0.0, -0.0001, -0.0004], [0.0, 0.0, 0.0], [0.0001, -0.0002, -0.0004], [0.0004, 0.0001, 0.0001]]}